**Calculated electron affinities of radicals (gas phase, 298.15 K, machine-learned potential, ±2 kJ/mol)**

{"radical": "Fc1ccc2c([S])c[nH]c2c1", "anion": "Fc1ccc2c([S-])c[nH]c2c1", "electron_affinity_kj_per_mol": 200}
{"radical": "FC1=C[N]c2cc(C3CC3)ccc21", "anion": "Fc1c[n-]c2cc(C3CC3)ccc12", "electron_affinity_kj_per_mol": 229}
{"radical": "Fc1ccc2c(c1)[N]C=C2C1CC1", "anion": "Fc1ccc2c(C3CC3)c[n-]c2c1", "electron_affinity_kj_per_mol": 233}
{"radical": "FC1=C[N]c2cc(-c3ccccc3)ccc21", "anion": "Fc1c[n-]c2cc(-c3ccccc3)ccc12", "electron_affinity_kj_per_mol": 249}
{"radical": "Fc1ccc2c(c1)[N]C=C2S", "anion": "Fc1ccc2c(S)c[n-]c2c1", "electron_affinity_kj_per_mol": 257}
{"radical": "Fc1ccc2c(c1)[N]C=C2c1ccccc1", "anion": "Fc1ccc2c(-c3ccccc3)c[n-]c2c1", "electron_affinity_kj_per_mol": 257}
{"radical": "FC(F)(F)c1ccc2c(c1)[N]C=C2C1CC1", "anion": "FC(F)(F)c1ccc2c(C3CC3)c[n-]c2c1", "electron_affinity_kj_per_mol": 264}
{"radical": "FC1=C[N]c2cc(C(F)(F)F)ccc21", "anion": "Fc1c[n-]c2cc(C(F)(F)F)ccc12", "electron_affinity_kj_per_mol": 284}
{"radical": "N#Cc1c[nH]c2cc(C([NH])=O)ccc12", "anion": "N#Cc1c[nH]c2cc(C([NH-])=O)ccc12", "electron_affinity_kj_per_mol": 317}
{"radical": "N#CC1=C[N]c2cc(-c3ccccc3)ccc21", "anion": "N#Cc1c[n-]c2cc(-c3ccccc3)ccc12", "electron_affinity_kj_per_mol": 320}
{"radical": "N#CC1=C[N]c2cc(Br)ccc21", "anion": "N#Cc1c[n-]c2cc(Br)ccc12", "electron_affinity_kj_per_mol": 337}
{"radical": "N#CC1=C[N]c2cc(C(N)=O)ccc21", "anion": "N#Cc1c[n-]c2cc(C(N)=O)ccc12", "electron_affinity_kj_per_mol": 345}
{"radical": "FC(F)(F)C1=C[N]c2cc(C(F)(F)F)ccc21", "anion": "FC(F)(F)c1ccc2c(C(F)(F)F)c[n-]c2c1", "electron_affinity_kj_per_mol": 346}
{"radical": "N#CC1=C[N]c2cc(C(F)(F)F)ccc21", "anion": "N#Cc1c[n-]c2cc(C(F)(F)F)ccc12", "electron_affinity_kj_per_mol": 356}